Computed conformers of c1cc(OC2CCCC2)c2ncncc2n1 (gas phase, atoms numbered as in the SMILES, hydrogens last, from a machine-learned potential, ±0.1 kcal/mol):

{"conformer": "1", "shape": "C2-C3-O4-C5 3°; C3-O4-C5-C6 -171°", "energy_above_the_lowest_kcal_per_mol": 0.00}
{"conformer": "2", "shape": "C2-C3-O4-C5 149°; C3-O4-C5-C6 -56°", "energy_above_the_lowest_kcal_per_mol": 1.17}
{"conformer": "3", "shape": "C2-C3-O4-C5 159°; C3-O4-C5-C6 -172°", "energy_above_the_lowest_kcal_per_mol": 1.22}
{"conformer": "4", "shape": "C2-C3-O4-C5 3°; C3-O4-C5-C6 -168°", "energy_above_the_lowest_kcal_per_mol": 1.42}
{"conformer": "5", "shape": "C2-C3-O4-C5 153°; C3-O4-C5-C6 109°", "energy_above_the_lowest_kcal_per_mol": 2.92}